**Bonds broken and formed (computed, gas phase, 298.15 K, bond dissociation enthalpies in kJ/mol, machine-learned potential, ±3 kJ/mol)**

C#Cc1cccc(C(=O)OCBr)c1 + OO -> O=C(O)OCBr + C#Cc1cccc(O)c1: ΔH -273.1 kJ/mol
  broken: C-C in C#Cc1cccc(C(=O)OCBr)c1 454.3, O-O in OO 209.5
  formed: C-O in O=C(O)OCBr 470.2, C-O in C#Cc1cccc(O)c1 466.7

C#Cc1cccc(C(=O)OCC#N)c1 + [H][H] -> CC#N + C#Cc1cccc(C(=O)O)c1: ΔH -106.1 kJ/mol
  broken: C-O in C#Cc1cccc(C(=O)OCC#N)c1 321.1, H-H in [H][H] 435.4
  formed: C-H in CC#N 403.1, O-H in C#Cc1cccc(C(=O)O)c1 459.5

C#Cc1cccc(C(=O)OCC(=O)OC)c1 + CCl -> COC(=O)COC(=O)c1cccc(C)c1 + C#CCl: ΔH 41.8 kJ/mol
  broken: C-C in C#Cc1cccc(C(=O)OCC(=O)OC)c1 584.3, C-Cl in CCl 349.7
  formed: C-C in COC(=O)COC(=O)c1cccc(C)c1 433.6, C-Cl in C#CCl 458.6